Geometry and vibrations, computed (isolated molecules, Å, at the energy minimum)

O=C(/C=C\c1ccncc1)OCC1CC1, C12H13NO2

Harmonic vibrations (cm^-1): 25, 35, 59, 80, 93, 105, 155, 214, 246, 274, 329, 363, 387, 433, 453, 490, 546, 611, 663, 679, 756, 765, 785, 801, 812, 824, 850, 858, 888, 903, 939, 956, 981, 994, 1003, 1008, 1030, 1042, 1060, 1087, 1092, 1110, 1140, 1178, 1206, 1219, 1227, 1231, 1243, 1270, 1299, 1320, 1361, 1387, 1425, 1442, 1447, 1477, 1498, 1520, 1530, 1598, 1644, 1682, 1775, 3077, 3135, 3145, 3150, 3158, 3167, 3173, 3173, 3193, 3199, 3199, 3234, 3246
Zero-point energy: 599.0 kJ/mol
Entropy at 298.15 K (vibrations below 60 cm^-1 counted as 60): 489.2 J/(mol K)
Rotational constants (GHz): 0.871, 0.483, 0.351

28
O=C(/C=C\c1ccncc1)OCC1CC1
C -0.294 2.698 0.541
H 3.231 1.349 3.217
H 0.195 -2.097 0.227
O -1.559 0.037 0.426
C -0.835 -3.171 -1.411
C 2.675 1.226 2.297
C -1.800 0.964 -0.510
C -0.281 -1.872 -1.923
H -2.650 -1.343 -0.670
C 1.328 0.867 -0.028
H 0.841 0.692 -0.977
C 2.441 0.117 0.327
H 0.766 -1.844 -2.186
H 2.814 -0.647 -0.343
C -1.846 -1.332 0.063
C 1.580 2.036 2.030
H -0.929 -1.251 -2.524
H -0.194 3.740 0.821
C -0.630 -2.017 -0.469
H -0.168 -4.014 -1.325
O -2.301 0.745 -1.586
H -2.186 -1.790 0.989
C -1.432 2.331 -0.062
H -2.171 3.082 -0.306
N 3.114 0.274 1.470
H 1.279 2.794 2.740
H -1.852 -3.420 -1.678
C 0.865 1.847 0.848

CN(C)Cc1nc(C#Cc2conn2)n[nH]1, C9H10N6O

Harmonic vibrations (cm^-1): 10, 26, 36, 67, 92, 110, 156, 168, 251, 255, 276, 280, 351, 381, 394, 397, 460, 480, 506, 574, 577, 624, 625, 699, 707, 745, 754, 799, 851, 877, 964, 1004, 1009, 1040, 1058, 1070, 1082, 1125, 1151, 1163, 1181, 1212, 1248, 1281, 1300, 1308, 1311, 1368, 1394, 1447, 1450, 1465, 1483, 1494, 1494, 1499, 1509, 1510, 1520, 1594, 1627, 2320, 2961, 2966, 2985, 3073, 3085, 3086, 3131, 3133, 3296, 3659
Zero-point energy: 517.9 kJ/mol
Entropy at 298.15 K (vibrations below 60 cm^-1 counted as 60): 510.4 J/(mol K)
Rotational constants (GHz): 2.616, 0.149, 0.145

26
CN(C)Cc1nc(C#Cc2conn2)n[nH]1
O -5.024 1.257 -5.008
H 4.344 -0.618 2.149
C 3.576 -1.215 2.636
C -3.583 1.495 -3.377
C -1.702 1.123 -1.591
N 0.169 -0.183 -0.698
C 2.088 -0.842 0.802
H 0.964 1.481 1.853
H 0.239 -1.144 2.642
H 3.688 -1.112 3.713
H 1.923 -1.873 0.459
H -3.841 -0.373 -4.566
N -4.286 2.681 -3.530
C -4.076 0.644 -4.314
C -0.674 0.892 -0.637
C -2.570 1.304 -2.410
N 2.259 -0.738 2.243
N 0.573 1.115 1.003
C 0.940 -0.002 0.355
C 1.226 -1.498 2.935
N -0.469 1.709 0.389
H 2.996 -0.479 0.318
H 1.290 -2.572 2.708
H 1.336 -1.363 4.009
H 3.731 -2.270 2.372
N -5.119 2.584 -4.454

CC(=O)/C=N/C(=O)CBr, C5H6BrNO2

Harmonic vibrations (cm^-1): 23, 38, 84, 110, 121, 141, 178, 261, 381, 489, 500, 539, 580, 658, 767, 830, 866, 921, 965, 1032, 1060, 1110, 1232, 1263, 1285, 1352, 1404, 1463, 1469, 1476, 1701, 1762, 1774, 3057, 3097, 3118, 3129, 3175, 3203
Zero-point energy: 278.8 kJ/mol
Entropy at 298.15 K (vibrations below 60 cm^-1 counted as 60): 432.8 J/(mol K)
Rotational constants (GHz): 1.712, 0.574, 0.484

15
CC(=O)/C=N/C(=O)CBr
H -3.408 -0.879 -0.694
C -2.455 -0.373 -0.584
C -0.280 -0.531 0.778
C -1.635 -1.086 0.448
H 2.082 1.224 -1.498
Br 2.951 -0.969 -0.733
H 3.350 1.441 -0.243
H -2.604 0.665 -0.287
C 1.412 1.022 0.542
O -1.997 -2.084 1.031
N 0.156 0.502 0.182
H 0.279 -1.072 1.543
C 2.460 0.899 -0.535
H -1.921 -0.355 -1.533
O 1.609 1.597 1.583

CO[C@H]1C[C@]2(OCSC)O[C@@H](NO)N[C@]2(N/C=N/O)S1, C9H18N4O5S2

Harmonic vibrations (cm^-1): 22, 31, 38, 46, 79, 85, 111, 113, 124, 137, 145, 150, 171, 189, 218, 240, 252, 268, 276, 291, 296, 314, 328, 338, 360, 377, 382, 419, 441, 475, 509, 531, 566, 601, 623, 650, 685, 703, 717, 735, 750, 760, 784, 859, 898, 913, 924, 954, 966, 984, 991, 994, 1032, 1046, 1054, 1068, 1106, 1121, 1147, 1156, 1180, 1184, 1187, 1223, 1234, 1241, 1266, 1274, 1281, 1304, 1309, 1338, 1339, 1358, 1361, 1366, 1387, 1406, 1413, 1450, 1468, 1473, 1479, 1483, 1493, 1500, 1501, 1515, 1520, 1712, 3007, 3039, 3053, 3064, 3069, 3071, 3126, 3126, 3139, 3143, 3154, 3179, 3179, 3424, 3517, 3547, 3833, 3855
Zero-point energy: 791.4 kJ/mol
Entropy at 298.15 K (vibrations below 60 cm^-1 counted as 60): 642.8 J/(mol K)
Rotational constants (GHz): 0.406, 0.207, 0.188

38
CO[C@H]1C[C@]2(OCSC)O[C@@H](NO)N[C@]2(N/C=N/O)S1
H -2.840 1.614 -2.782
N 1.040 -3.709 0.684
O -1.290 -0.912 -0.133
H -4.075 2.318 -1.727
N -2.431 1.446 1.899
C -1.025 1.476 1.613
H -0.635 2.451 1.892
H 1.770 -5.256 -0.061
H -3.428 3.025 2.192
H -1.062 -0.228 2.741
H -2.855 0.729 1.311
O 3.129 -0.014 -1.226
S -3.642 0.096 -1.101
H -0.432 -2.130 1.659
S 2.077 0.468 1.237
C 4.371 0.610 -0.959
H 2.102 1.705 -0.810
C 0.436 -0.323 1.348
H 0.426 0.523 -2.004
C 2.060 0.633 -0.603
H 4.613 0.553 0.105
C 0.773 0.000 -1.114
N 0.494 -1.719 1.697
H -1.568 -0.470 -2.148
H 5.123 0.075 -1.529
C -2.115 -0.845 -1.285
H -2.411 2.175 -1.135
O 2.159 -4.416 0.189
H 0.992 -1.036 -1.373
O -0.705 1.322 0.209
H -2.422 -1.870 -1.475
C 1.406 -2.545 1.054
H 2.419 -2.180 0.939
H 4.352 1.658 -1.268
C -0.245 0.018 -0.003
C -3.173 1.712 -1.751
N -0.382 0.383 2.308
O -3.006 2.663 1.410

CO[C@]1(C)CC[C@H]2CC[C@H](N(C)c3cc(CN)cs3)[C@]21NO, C16H27N3O2S

Harmonic vibrations (cm^-1): 18, 36, 54, 56, 95, 111, 125, 154, 156, 167, 185, 192, 205, 215, 228, 250, 258, 273, 293, 308, 326, 353, 361, 368, 373, 389, 390, 419, 429, 451, 469, 528, 537, 546, 549, 567, 576, 600, 629, 652, 673, 711, 729, 756, 796, 818, 844, 850, 869, 891, 902, 909, 922, 936, 955, 969, 974, 986, 999, 1010, 1022, 1035, 1077, 1087, 1098, 1102, 1113, 1129, 1143, 1148, 1151, 1154, 1169, 1182, 1195, 1201, 1213, 1220, 1229, 1236, 1262, 1274, 1282, 1292, 1317, 1322, 1333, 1343, 1343, 1349, 1367, 1371, 1387, 1389, 1408, 1424, 1447, 1454, 1479, 1487, 1494, 1497, 1498, 1505, 1508, 1509, 1510, 1514, 1522, 1525, 1535, 1546, 1597, 1666, 2987, 3028, 3031, 3037, 3040, 3043, 3047, 3058, 3074, 3076, 3094, 3095, 3096, 3098, 3107, 3108, 3113, 3119, 3137, 3140, 3178, 3219, 3240, 3478, 3493, 3576, 3720
Zero-point energy: 1121.4 kJ/mol
Entropy at 298.15 K (vibrations below 60 cm^-1 counted as 60): 635.5 J/(mol K)
Rotational constants (GHz): 0.517, 0.155, 0.151

49
CO[C@]1(C)CC[C@H]2CC[C@H](N(C)c3cc(CN)cs3)[C@]21NO
C -1.314 1.008 -2.886
H -0.626 -0.467 0.999
H -1.309 1.752 -3.678
C 4.447 -3.533 -0.043
H 4.243 -4.016 -2.011
H -0.137 3.064 0.327
H 4.403 -4.553 0.336
C -1.094 1.298 2.743
C -2.025 1.691 1.578
H -2.921 -1.102 -1.623
H 5.058 -2.640 -1.776
C 1.545 -1.138 0.064
C -2.328 0.737 -0.717
H 1.394 2.040 -0.777
H -2.228 2.761 1.586
H -0.345 1.004 -2.388
H -1.435 0.364 3.194
H -2.150 3.249 -1.374
H 0.819 2.010 1.971
N 0.950 0.101 -0.171
C 2.854 -1.500 -0.129
C 0.277 1.070 2.101
O -2.354 1.381 -1.992
H -1.190 -1.060 -1.238
H -3.240 -0.090 1.768
H 2.490 0.805 -1.378
C -0.122 0.467 0.750
H -1.074 2.049 3.530
C -3.666 1.039 -0.032
S 0.606 -2.509 0.583
H -3.962 2.056 -0.288
H -4.140 1.388 2.078
C -2.181 -0.769 -0.895
C -3.357 0.952 1.459
N -0.712 2.598 -0.369
C -1.265 1.384 0.254
C 3.102 -2.885 0.130
C 1.981 -3.545 0.527
H 5.191 -3.005 0.555
H 2.624 1.328 0.309
H -1.504 0.026 -3.323
H -2.380 -1.290 0.041
C 1.921 1.132 -0.510
H -4.449 0.357 -0.365
H 1.883 -4.581 0.807
H 3.626 -0.810 -0.432
H 0.917 0.397 2.671
N 4.942 -3.581 -1.421
O -1.768 3.563 -0.543

CO[C@]1(C)CC[C@H]2CC[C@@H](N(C)c3cc(CN)cs3)[C@]21NO, C16H27N3O2S

Harmonic vibrations (cm^-1): 14, 26, 51, 61, 85, 87, 121, 129, 153, 169, 176, 193, 205, 224, 244, 259, 261, 266, 272, 298, 309, 310, 342, 350, 378, 388, 395, 412, 433, 448, 465, 484, 510, 540, 559, 560, 597, 623, 647, 667, 672, 689, 748, 760, 817, 837, 848, 849, 862, 872, 908, 925, 939, 953, 959, 977, 985, 997, 1007, 1011, 1034, 1044, 1066, 1067, 1079, 1099, 1116, 1126, 1141, 1146, 1162, 1168, 1182, 1184, 1188, 1198, 1207, 1227, 1230, 1231, 1243, 1244, 1279, 1280, 1304, 1308, 1324, 1332, 1337, 1348, 1358, 1374, 1380, 1406, 1412, 1414, 1433, 1465, 1476, 1480, 1490, 1494, 1498, 1500, 1502, 1507, 1512, 1514, 1515, 1522, 1527, 1533, 1601, 1656, 2868, 2977, 2995, 3018, 3037, 3039, 3052, 3056, 3058, 3061, 3074, 3085, 3091, 3095, 3098, 3111, 3116, 3130, 3133, 3154, 3171, 3218, 3235, 3485, 3500, 3589, 3775
Zero-point energy: 1118.5 kJ/mol
Entropy at 298.15 K (vibrations below 60 cm^-1 counted as 60): 642.4 J/(mol K)
Rotational constants (GHz): 0.525, 0.149, 0.145

49
CO[C@]1(C)CC[C@H]2CC[C@@H](N(C)c3cc(CN)cs3)[C@]21NO
C -2.320 -1.409 -2.400
C 1.845 -0.384 0.822
H 2.584 0.286 0.366
O 1.181 -1.843 -3.261
H -1.747 -3.100 0.574
H -0.804 -0.440 -3.556
C -1.611 1.059 -2.178
C -1.310 1.156 -0.686
N 2.780 4.221 3.612
C -1.566 -2.677 -2.025
H -3.010 -1.124 -1.602
H -0.550 -1.937 1.191
H 1.416 -2.660 -2.808
C 0.032 0.435 -0.579
N 0.493 0.170 0.783
H 1.426 -0.043 -2.631
H -2.652 1.272 -2.419
C -0.556 -2.191 -0.969
C 0.694 3.269 2.809
H -0.412 -4.844 -1.026
H 1.472 5.190 2.334
O 0.603 -3.029 -0.898
H -1.259 2.180 -0.321
H -2.070 0.637 -0.099
H -1.102 3.389 4.064
C -0.507 2.874 3.327
N 1.235 -0.921 -2.160
H -2.905 -1.517 -3.313
C -0.091 -0.790 -1.537
C 1.190 2.346 1.840
H 0.770 1.101 -1.068
C 0.368 -4.347 -0.445
C 0.353 1.285 1.636
H -2.214 -3.467 -1.646
H 1.302 -4.886 -0.576
H 2.767 3.647 4.445
H 3.274 5.073 3.845
H 1.863 -1.324 0.277
C 1.409 4.526 3.198
H -0.997 1.783 -2.718
H 2.117 -0.553 1.862
H 0.817 5.044 3.961
C -1.252 -2.147 0.391
H -1.020 -3.048 -2.893
C -1.209 -0.370 -2.546
H -2.019 -1.376 0.416
S -1.039 1.387 2.661
H 0.095 -4.372 0.611
H 2.136 2.470 1.336